Bonds broken and formed, computed (gas phase, 298.15 K, bond dissociation enthalpies in kJ/mol, ±1.9 kJ/mol):

CC#CC(C)(C)C + hydrogen chloride, Cl → CC(C)(C)C#CCCl + hydrogen, [H][H]
Broken: C-H in CC#CC(C)(C)C 379.8, Cl-H in hydrogen chloride, Cl 431.1
Formed: C-Cl in CC(C)(C)C#CCCl 293.6, H-H in hydrogen, [H][H] 435.4
ΔH = 810.9 - 729.0 = 81.9 kJ/mol